Distorted molecules: calculated positions (Å) and forces (eV/Å, ±0.009); atoms in the order of the SMILES, hydrogens last

CO[C@@H](C=O)/C=C\c1ccc(C(F)(F)F)cc1

Energy above the relaxed shape: 8.993 eV

C1: at (-1.193, -0.554, 3.446); force (1.758, -3.075, -3.261)
O2: at (-2.096, -1.371, 2.518); force (1.814, 2.931, 2.645)
C3: at (-1.788, -0.891, 1.292); force (-2.870, -3.386, -3.815)
C4: at (-2.696, -1.948, 0.433); force (-1.774, 1.922, 8.672)
O5: at (-2.717, -2.095, -0.683); force (0.026, -1.332, -6.412)
C6: at (-2.148, 0.406, 0.831); force (-3.235, 1.550, 3.571)
C7: at (-1.595, 1.358, 0.151); force (5.838, -4.284, -2.477)
C8: at (-0.213, 0.971, -0.494); force (-0.728, 0.934, -2.480)
C9: at (0.063, -0.293, -1.480); force (3.678, 11.561, 6.834)
C10: at (1.282, -0.380, -1.785); force (-2.070, -12.181, -6.308)
C11: at (2.190, 0.481, -1.829); force (5.549, 4.025, 1.034)
C12: at (3.468, 0.106, -2.430); force (4.788, 9.186, 3.345)
F13: at (3.953, 1.015, -3.350); force (-1.262, 0.457, 0.320)
F14: at (3.631, -0.939, -2.929); force (0.013, -8.750, -3.194)
F15: at (4.676, 0.237, -1.458); force (-2.827, -0.335, -0.783)
C16: at (1.981, 1.616, -1.116); force (1.417, 2.513, -0.302)
C17: at (0.746, 2.003, -0.527); force (1.694, -4.942, -1.628)
H18: at (-0.123, -0.962, 3.147); force (-1.865, 0.978, 0.924)
H19: at (-1.215, 0.492, 3.180); force (-0.467, 0.200, 0.553)
H20: at (-1.470, -0.942, 4.372); force (-0.267, 0.320, 1.774)
H21: at (-0.916, -1.095, 0.838); force (4.244, -1.306, -0.308)
H22: at (-3.486, -2.361, 1.320); force (1.475, 0.122, -2.204)
H23: at (-2.944, 0.692, 1.472); force (-1.554, 0.701, 0.144)
H24: at (-1.748, 2.316, -0.077); force (-1.762, 3.438, -0.146)
H25: at (-0.730, -0.673, -1.421); force (-10.730, -7.353, -0.449)
H26: at (1.335, -1.512, -2.491); force (0.735, 3.191, 1.883)
H27: at (2.889, 2.239, -1.118); force (-0.806, 0.332, 0.377)
H28: at (0.840, 2.886, -0.042); force (-0.813, 2.583, 1.692)

C1O[C@@H]1[C@H]1CC[C@H]([C@@H]2CO2)CC1

Energy above the relaxed shape: 0.545 eV

C1: at (1.454, 3.719, -0.164); force (1.211, -0.643, 1.451)
O2: at (2.599, 2.825, -0.193); force (-0.766, 0.003, 0.167)
C3: at (1.428, 2.435, 0.572); force (0.251, 0.430, -1.446)
C4: at (0.639, 1.282, 0.031); force (0.318, -1.025, -1.018)
C5: at (1.389, -0.105, 0.253); force (0.526, 3.468, 1.172)
C6: at (0.595, -1.223, -0.241); force (1.418, -3.386, -0.221)
C7: at (-0.749, -1.333, 0.393); force (-2.025, 0.743, -2.086)
C8: at (-1.632, -2.467, -0.166); force (0.426, 1.265, -0.039)
C9: at (-1.137, -3.630, -0.861); force (1.881, 1.117, -0.696)
O10: at (-1.714, -2.533, -1.622); force (-0.096, -0.467, 1.040)
C11: at (-1.502, 0.011, 0.125); force (-1.509, -0.560, 0.249)
C12: at (-0.764, 1.213, 0.630); force (1.543, -0.037, 0.356)
H13: at (1.662, 4.643, 0.372); force (-0.218, -0.131, -0.164)
H14: at (0.943, 3.772, -1.084); force (-0.586, 0.181, -0.874)
H15: at (1.614, 2.438, 1.620); force (0.030, 0.080, 0.802)
H16: at (0.527, 1.425, -1.076); force (0.208, -0.058, 0.728)
H17: at (2.381, 0.026, -0.206); force (-0.339, -0.431, 0.092)
H18: at (1.537, -0.148, 1.356); force (0.049, -0.268, -0.526)
H19: at (0.516, -1.176, -1.332); force (-0.193, -0.072, 0.092)
H20: at (1.188, -2.196, 0.002); force (-0.882, 1.398, -0.557)
H21: at (-0.715, -1.453, 1.435); force (0.394, -0.279, 1.578)
H22: at (-2.591, -2.529, 0.339); force (-0.079, -0.094, -0.151)
H23: at (-0.041, -3.713, -1.032); force (-0.953, -0.126, 0.234)
H24: at (-1.685, -4.523, -0.845); force (-0.699, -1.073, -0.100)
H25: at (-1.710, 0.105, -0.955); force (0.218, -0.090, 0.301)
H26: at (-2.509, 0.025, 0.624); force (0.734, -0.363, -0.423)
H27: at (-0.606, 1.144, 1.714); force (-0.379, 0.039, 0.036)
H28: at (-1.268, 2.137, 0.410); force (-0.485, 0.378, 0.002)